Computed vibrations of NC(=O)c1ccccc1C1CC1, C10H11NO (isolated molecules, harmonic):

Frequencies (harmonic, cm-1): 48, 72, 106, 172, 177, 230, 327, 331, 358, 370, 409, 532, 554, 562, 577, 625, 713, 733, 769, 790, 802, 808, 838, 890, 922, 929, 974, 1002, 1049, 1053, 1074, 1086, 1088, 1110, 1142, 1163, 1181, 1208, 1209, 1252, 1310, 1322, 1375, 1421, 1478, 1481, 1510, 1538, 1618, 1626, 1650, 1753, 3145, 3148, 3178, 3185, 3195, 3209, 3230, 3232, 3247, 3599, 3737
Zero-point energy: 499.0 kJ/mol
Entropy at 298.15 K (vibrations below 60 cm^-1 counted as 60): 425.1 J/(mol K)
Rotational constants (GHz): 1.146, 0.941, 0.563